Reaction thermochemistry, computed (isolated molecules, 298.15 K, ±3 kJ/mol):

reaction	type	reaction enthalpy (kJ/mol)
COC(=N)CS(C)(=O)=O + C -> CCS(C)(=O)=O + COC=N	exchange of groups with methane	23.9
COC(=N)CS(C)(=O)=O + ClCl -> CS(=O)(=O)CC(=N)OCCl + Cl	chlorination of a saturated carbon	-121.2
COC(=O)c1cccc(NC[N+](=O)[O-])c1 + ClCl -> COC(=O)c1cc(Cl)cc(NC[N+](=O)[O-])c1 + Cl	chlorination of the aromatic ring	-119.8
COC(=O)c1cccc(NC[N+](=O)[O-])c1 + O[N+](=O)[O-] -> COC(=O)c1ccc([N+](=O)[O-])c(NC[N+](=O)[O-])c1 + O	nitration of the aromatic ring with nitric acid	-122.5
C#CN1CCNCC1 + ClCl -> C#CN1CCNCC1Cl + Cl	chlorination of a saturated carbon	-123.3
C#CN1CCNCC1 + ClCl -> C#CN1CCNC(Cl)C1 + Cl	chlorination of a saturated carbon	-140.9
[SiH3]c1ccc(-c2ccccc2)s1 + O[N+](=O)[O-] -> O=[N+]([O-])c1ccc(-c2ccc([SiH3])s2)cc1 + O	nitration of the aromatic ring with nitric acid	-127.4
[SiH3]c1ccc(-c2ccccc2)s1 + ClCl -> [SiH3]c1ccc(-c2ccc(Cl)cc2)s1 + Cl	chlorination of the aromatic ring	-122.4
Sc1coc(S)n1 + ClCl -> Sc1nc(S)c(Cl)o1 + Cl	chlorination of the aromatic ring	-104.1
Sc1coc(S)n1 + O[N+](=O)[O-] -> O=[N+]([O-])c1oc(S)nc1S + O	nitration of the aromatic ring with nitric acid	-105.3
N#Cc1ccc(C=NN)cc1 + [H][H] -> N#Cc1ccc(CNN)cc1	hydrogenation of the C=N bond	-52.5
N#Cc1ccc(C=NN)cc1 + ClCl -> N#Cc1ccc(C=NN)c(Cl)c1 + Cl	chlorination of the aromatic ring	-115.6
O=[N+]([O-])CC=Cc1cccc([N+](=O)[O-])c1 + O[N+](=O)[O-] -> O=[N+]([O-])CC=Cc1cc([N+](=O)[O-])cc([N+](=O)[O-])c1 + O	nitration of the aromatic ring with nitric acid	-112.0
O=[N+]([O-])CC=Cc1cccc([N+](=O)[O-])c1 + Cl -> O=[N+]([O-])CC(Cl)Cc1cccc([N+](=O)[O-])c1	addition of hydrogen chloride to the C=C bond	-54.5
CCc1cccc(Cl)n1 + ClCl -> ClCCc1cccc(Cl)n1 + Cl	chlorination of a saturated carbon	-121.2
CCc1cccc(Cl)n1 + ClCl -> CCc1nc(Cl)ccc1Cl + Cl	chlorination of the aromatic ring	-117.2